## Conformers (calculated, isolated molecules, atoms numbered as in the SMILES, hydrogens last, ±0.1 kcal/mol)

### c1ccc(CO[C@H]2CCC[C@]34CCC[C@H]3CC[C@@H]4C2)cc1

conformer,shape,ΔE (kcal/mol)
1,C3-C4-C5-O6 136°; C4-C5-O6-C7 -67°; C5-O6-C7-C8 157°,0.00
2,C3-C4-C5-O6 -150°; C4-C5-O6-C7 97°; C5-O6-C7-C8 174°,0.39
3,C3-C4-C5-O6 -141°; C4-C5-O6-C7 70°; C5-O6-C7-C8 82°,0.51
4,C3-C4-C5-O6 21°; C4-C5-O6-C7 178°; C5-O6-C7-C8 156°,0.79
5,C3-C4-C5-O6 -29°; C4-C5-O6-C7 -96°; C5-O6-C7-C8 64°,1.21

### c1ccc(CO[C@H]2CCC[C@]34CCC[C@@H]3CC[C@@H]4C2)cc1

conformer,shape,ΔE (kcal/mol)
1,C3-C4-C5-O6 -46°; C4-C5-O6-C7 -68°; C5-O6-C7-C8 166°,0.00
2,C3-C4-C5-O6 -41°; C4-C5-O6-C7 -70°; C5-O6-C7-C8 152°,0.02
3,C3-C4-C5-O6 10°; C4-C5-O6-C7 -174°; C5-O6-C7-C8 169°,0.14
4,C3-C4-C5-O6 -115°; C4-C5-O6-C7 177°; C5-O6-C7-C8 167°,0.19
5,C3-C4-C5-O6 -83°; C4-C5-O6-C7 -168°; C5-O6-C7-C8 169°,0.55

### c1ccc(CO[C@H]2CCN[C@H]3CCC[C@]34CCCS[C@H]24)cc1

conformer,shape,ΔE (kcal/mol)
1,C3-C4-C5-O6 54°; C4-C5-O6-C7 59°; C5-O6-C7-C8 76°; C14 on C15 axial; C11 on C15 equatorial; C7 on C20 axial,0.00
2,C3-C4-C5-O6 60°; C4-C5-O6-C7 63°; C5-O6-C7-C8 82°; C14 on C15 axial; C11 on C15 equatorial; C7 on C20 axial,0.07
3,C3-C4-C5-O6 -60°; C4-C5-O6-C7 -67°; C5-O6-C7-C8 117°; C14 on C15 axial; C11 on C15 equatorial; C7 on C20 axial,0.61
4,C3-C4-C5-O6 -17°; C4-C5-O6-C7 -179°; C5-O6-C7-C8 91°; C14 on C15 axial; C11 on C15 equatorial; C7 on C20 axial,1.43
5,C3-C4-C5-O6 -53°; C4-C5-O6-C7 -61°; C5-O6-C7-C8 166°; C14 on C15 equatorial; C11 on C15 axial; C7 on C20 equatorial,2.36

### c1ccc(CO[C@H]2CCN[C@@H]3CCC[C@]34CCCS[C@@H]24)cc1

conformer,shape,ΔE (kcal/mol)
1,C3-C4-C5-O6 126°; C4-C5-O6-C7 -66°; C5-O6-C7-C8 153°; C14 on C15 axial; C11 on C15 equatorial; C7 on C20 equatorial,0.00
2,C3-C4-C5-O6 33°; C4-C5-O6-C7 179°; C5-O6-C7-C8 156°; C14 on C15 axial; C11 on C15 equatorial; C7 on C20 equatorial,0.52
3,C3-C4-C5-O6 -138°; C4-C5-O6-C7 68°; C5-O6-C7-C8 79°; C14 on C15 axial; C11 on C15 equatorial; C7 on C20 equatorial,0.69
4,C3-C4-C5-O6 141°; C4-C5-O6-C7 167°; C5-O6-C7-C8 70°; C14 on C15 axial; C11 on C15 equatorial; C7 on C20 equatorial,1.13

### c1ccc(CO[C@H]2Cc3[nH]cnc3S2)cc1

conformer,shape,ΔE (kcal/mol)
1,C3-C4-C5-O6 52°; C4-C5-O6-C7 81°; C5-O6-C7-C8 -71°,0.00
2,C3-C4-C5-O6 -60°; C4-C5-O6-C7 173°; C5-O6-C7-C8 173°,1.06
3,C3-C4-C5-O6 -58°; C4-C5-O6-C7 176°; C5-O6-C7-C8 172°,1.07
4,C3-C4-C5-O6 86°; C4-C5-O6-C7 178°; C5-O6-C7-C8 172°,1.26

### c1ccc(CO[C@H]2Cc3ccccc3N2)cc1

conformer,shape,ΔE (kcal/mol)
1,C3-C4-C5-O6 -146°; C4-C5-O6-C7 84°; C5-O6-C7-C8 178°,0.00
2,C3-C4-C5-O6 -43°; C4-C5-O6-C7 -85°; C5-O6-C7-C8 -60°,0.12
3,C3-C4-C5-O6 -135°; C4-C5-O6-C7 71°; C5-O6-C7-C8 86°,1.46
4,C3-C4-C5-O6 -22°; C4-C5-O6-C7 -96°; C5-O6-C7-C8 65°,1.48
5,C3-C4-C5-O6 -30°; C4-C5-O6-C7 -179°; C5-O6-C7-C8 -57°,1.58